Isomers (computed, isolated molecules, 298.15 K, from a machine-learned potential, ±0.2 kcal/mol)

**C5H8O2S**

{"isomer": "C=C([C@@H]1CO1)[S@@](C)=O", "delta_h_relative_to_the_lowest_isomer_listed_kcal_per_mol": 0.0}
{"isomer": "C=C([C@@H]1CO1)[S@](C)=O", "delta_h_relative_to_the_lowest_isomer_listed_kcal_per_mol": 1.3}

**C12H18O3**

{"isomer": "CCC#C[C@H]1C[C@@H](O[C@@H](C)C(=O)OC)C1", "delta_h_relative_to_the_lowest_isomer_listed_kcal_per_mol": 0.0}
{"isomer": "CCC#C[C@H]1C[C@H](O[C@@H](C)C(=O)OC)C1", "delta_h_relative_to_the_lowest_isomer_listed_kcal_per_mol": 0.6}

**C6H9NO**

{"isomer": "CC#C[C@@H]1O[C@H]1CN", "delta_h_relative_to_the_lowest_isomer_listed_kcal_per_mol": 0.0}
{"isomer": "CC#C[C@@H]1O[C@@H]1CN", "delta_h_relative_to_the_lowest_isomer_listed_kcal_per_mol": 0.5}

**C15H12N6O3**

{"isomer": "COC(=O)c1cc(CO)cc2cnnc(/C=N/c3cncnn3)c12", "delta_h_relative_to_the_lowest_isomer_listed_kcal_per_mol": 0.0}
{"isomer": "COC(=O)c1cc(CO)cc2cnnc(/C=N\\c3cncnn3)c12", "delta_h_relative_to_the_lowest_isomer_listed_kcal_per_mol": 4.0}